Computed proton affinities (gas phase, 298.15 K, from a machine-learned potential, ±0.03 eV)

C=CCNC(=O)c1cccc(CN)c1:

ion formed: atom, proton affinity (eV)
- C=CCNC(=[OH+])c1cccc(CN)c1: O, 9.635
- C=CCNC(=O)c1cccc(C[NH3+])c1: N, 9.588

C=CCNC(=O)c1cccc(F)c1:

- C=CCNC(=[OH+])c1cccc(F)c1: O, 9.326

C=CCNC(=O)c1cccc(NC(C)=O)c1:

- C=CCNC(=[OH+])c1cccc(NC(C)=O)c1: O, 9.625
- C=CCNC(=O)c1cccc(NC(C)=[OH+])c1: O, 9.311

C=CCNC(=O)c1cccc(O)c1:

- C=CCNC(=[OH+])c1cccc(O)c1: O, 9.486
- C=CCNC(=O)c1cccc([OH2+])c1: O, 7.713

C=CCNC(=O)c1cccc(OC(C)=O)c1:

- C=CCNC(=[OH+])c1cccc(OC(C)=O)c1: O, 9.550
- C=CCNC(=O)c1cccc(OC(C)=[OH+])c1: O, 8.730

C=CCNC(=O)c1cccc(SC)c1:

- C=CCNC(=[OH+])c1cccc(SC)c1: O, 9.518
- C=CCNC(=O)c1cccc([SH+]C)c1: S, 8.730

C=CCNC(=O)c1cccc([N+](=O)[O-])c1:

- C=CCNC(=[OH+])c1cccc([N+](=O)[O-])c1: O, 9.162

C=Cc1cccc(C(=O)NCBr)c1:

- C=Cc1cccc(C(=[OH+])NCBr)c1: O, 9.153